# Conformers, calculated (isolated molecules, atoms numbered as in the SMILES, hydrogens last, ±0.4 kJ/mol)

## CC[C@@]12NCS[C@@]1(C(C)=O)C[C@@H](N(C)C)[C@@H]2CCO

conformer: shape | relative energy (kJ/mol)
- 1: C1-C2-C3-N4 53°; S6-C7-C8-C9 83°; C11-C12-N13-C14 -69°; C12-C16-C17-C18 75°; C16-C17-C18-O19 -66°; hydrogen bond N4-H···O10 2.01 Å; hydrogen bond O19-H···N13 1.91 Å | 0.00
- 2: C1-C2-C3-N4 53°; S6-C7-C8-C9 83°; C11-C12-N13-C14 -57°; C12-C16-C17-C18 161°; C16-C17-C18-O19 -65°; hydrogen bond N4-H···O10 2.01 Å | 9.14
- 3: C1-C2-C3-N4 55°; S6-C7-C8-C9 83°; C11-C12-N13-C14 -168°; C12-C16-C17-C18 162°; C16-C17-C18-O19 -63°; hydrogen bond N4-H···O10 2.01 Å | 17.85
- 4: C1-C2-C3-N4 54°; S6-C7-C8-C9 82°; C11-C12-N13-C14 -66°; C12-C16-C17-C18 75°; C16-C17-C18-O19 63°; hydrogen bond N4-H···O10 2.01 Å | 18.13
- 5: C1-C2-C3-N4 56°; S6-C7-C8-C9 -54°; C11-C12-N13-C14 58°; C12-C16-C17-C18 52°; C16-C17-C18-O19 45°; hydrogen bond O19-H···N13 2.03 Å | 31.10

## CC[C@@]12NCS[C@@]1(C(C)=O)C[C@@H](N(C)C)[C@H]2CCO

- 1: C1-C2-C3-N4 37°; S6-C7-C8-C9 81°; C11-C12-N13-C14 68°; C12-C16-C17-C18 -157°; C16-C17-C18-O19 -73°; hydrogen bond N4-H···O10 2.01 Å; hydrogen bond O19-H···N4 2.01 Å | 0.00
- 2: C1-C2-C3-N4 42°; S6-C7-C8-C9 80°; C11-C12-N13-C14 51°; C12-C16-C17-C18 -161°; C16-C17-C18-O19 -175°; hydrogen bond N4-H···O10 2.04 Å | 3.10
- 3: C1-C2-C3-N4 42°; S6-C7-C8-C9 80°; C11-C12-N13-C14 -75°; C12-C16-C17-C18 -161°; C16-C17-C18-O19 -175°; hydrogen bond N4-H···O10 2.04 Å | 3.14
- 4: C1-C2-C3-N4 43°; S6-C7-C8-C9 81°; C11-C12-N13-C14 45°; C12-C16-C17-C18 -71°; C16-C17-C18-O19 -65°; hydrogen bond N4-H···O10 2.04 Å | 8.05